**Conformers, computed (isolated molecules, atoms numbered as in the SMILES, hydrogens last, from a machine-learned potential, ±0.4 kJ/mol)**

CS[C@H]1NCCC[C@@H]1/N=N/c1ccccc1[C@H](C)OC(F)(F)F

| conformer | shape | ΔE (kJ/mol) |
| --- | --- | --- |
| 1 | C1-S2-C3-N4 61°; C7-C8-N9-N10 99°; N9-N10-C11-C12 -19°; C15-C16-C17-C18 95°; C16-C17-O19-C20 -128°; S2 on C3 axial; N9 on C8 axial | 0.00 |
| 2 | C1-S2-C3-N4 63°; C7-C8-N9-N10 128°; N9-N10-C11-C12 36°; C15-C16-C17-C18 14°; C16-C17-O19-C20 -152°; S2 on C3 axial; N9 on C8 axial | 5.95 |
| 3 | C1-S2-C3-N4 150°; C7-C8-N9-N10 -133°; N9-N10-C11-C12 -12°; C15-C16-C17-C18 -112°; C16-C17-O19-C20 -86°; S2 on C3 axial; N9 on C8 axial | 7.42 |
| 4 | C1-S2-C3-N4 60°; C7-C8-N9-N10 60°; N9-N10-C11-C12 -32°; C15-C16-C17-C18 -112°; C16-C17-O19-C20 -80°; S2 on C3 axial; N9 on C8 axial | 7.62 |
| 5 | C1-S2-C3-N4 152°; C7-C8-N9-N10 -136°; N9-N10-C11-C12 -4°; C15-C16-C17-C18 -112°; C16-C17-O19-C20 -72°; S2 on C3 axial; N9 on C8 axial | 7.91 |

CS[C@H]1NCCCS1

| conformer | shape | ΔE (kJ/mol) |
| --- | --- | --- |
| 1 | C1-S2-C3-N4 -60°; S2 on C3 equatorial | 0.00 |
| 2 | C1-S2-C3-N4 159°; S2 on C3 equatorial | 6.22 |
| 3 | C1-S2-C3-N4 64° | 12.04 |
| 4 | C1-S2-C3-N4 -65° | 13.94 |
| 5 | C1-S2-C3-N4 -55° | 16.11 |

CS[C@H]1NCN(C(C)(C)C)[C@H]2CCN[C@]12N

| conformer | shape | ΔE (kJ/mol) |
| --- | --- | --- |
| 1 | C1-S2-C3-N4 68°; C5-N6-C7-C8 163°; N14-C15-N16-H39 154°; S2 on C3 equatorial; C7 on N6 equatorial; C12 on C11 equatorial; N14 on C15 equatorial; N16 on C15 axial | 0.00 |
| 2 | C1-S2-C3-N4 80°; C5-N6-C7-C8 -75°; N14-C15-N16-H39 29°; S2 on C3 equatorial; C7 on N6 equatorial; C12 on C11 equatorial; N14 on C15 equatorial; N16 on C15 axial | 5.75 |
| 3 | C1-S2-C3-N4 61°; C5-N6-C7-C8 -74°; N14-C15-N16-H39 165°; S2 on C3 equatorial; C7 on N6 equatorial; C12 on C11 equatorial; N14 on C15 equatorial; N16 on C15 axial | 6.65 |
| 4 | C1-S2-C3-N4 146°; C5-N6-C7-C8 45°; N14-C15-N16-H39 -77°; S2 on C3 equatorial; C7 on N6 equatorial; C12 on C11 equatorial; N14 on C15 equatorial; N16 on C15 axial | 8.84 |
| 5 | C1-S2-C3-N4 -24°; C5-N6-C7-C8 47°; N14-C15-N16-H39 159°; S2 on C3 equatorial; C7 on N6 equatorial; C12 on C11 equatorial; N14 on C15 equatorial; N16 on C15 axial | 13.36 |

CS[C@H]1NCN(C(C)(C)C)[C@@H]2CCN[C@@]21N

| conformer | shape | ΔE (kJ/mol) |
| --- | --- | --- |
| 1 | C1-S2-C3-N4 152°; C5-N6-C7-C8 69°; N14-C15-N16-H39 158°; S2 on C3 equatorial; C7 on N6 equatorial; C12 on C11 axial; N14 on C15 equatorial; N16 on C15 axial | 0.00 |
| 2 | C1-S2-C3-N4 65°; C5-N6-C7-C8 -172°; N14-C15-N16-H39 157°; S2 on C3 equatorial; C7 on N6 equatorial; C12 on C11 axial; N14 on C15 equatorial; N16 on C15 axial | 1.30 |
| 3 | C1-S2-C3-N4 65°; C5-N6-C7-C8 68°; N14-C15-N16-H39 -63°; S2 on C3 equatorial; C7 on N6 equatorial; C12 on C11 axial; N14 on C15 equatorial; N16 on C15 axial | 7.12 |
| 4 | C1-S2-C3-N4 -29°; C5-N6-C7-C8 -174°; N14-C15-N16-H39 -56°; S2 on C3 equatorial; C7 on N6 equatorial; C12 on C11 axial; N14 on C15 equatorial; N16 on C15 axial | 11.48 |

CS[C@H]1NCS[C@H]1C(=O)CC(=O)c1ccccc1

| conformer | shape | ΔE (kJ/mol) |
| --- | --- | --- |
| 1 | C1-S2-C3-N4 177°; S6-C7-C8-O9 -128°; C7-C8-C10-C11 91°; C8-C10-C11-O12 -106°; C10-C11-C13-C14 -179°; hydrogen bond N4-H···O12 2.02 Å | 0.00 |
| 2 | C1-S2-C3-N4 79°; S6-C7-C8-O9 82°; C7-C8-C10-C11 -66°; C8-C10-C11-O12 98°; C10-C11-C13-C14 -175° | 1.17 |
| 3 | C1-S2-C3-N4 67°; S6-C7-C8-O9 52°; C7-C8-C10-C11 171°; C8-C10-C11-O12 -102°; C10-C11-C13-C14 177°; hydrogen bond N4-H···O9 2.30 Å | 8.08 |
| 4 | C1-S2-C3-N4 66°; S6-C7-C8-O9 47°; C7-C8-C10-C11 68°; C8-C10-C11-O12 -3°; C10-C11-C13-C14 -177° | 8.35 |
| 5 | C1-S2-C3-N4 168°; S6-C7-C8-O9 91°; C7-C8-C10-C11 -72°; C8-C10-C11-O12 7°; C10-C11-C13-C14 -5°; hydrogen bond N4-H···O9 2.21 Å | 9.70 |

CS[C@H]1NCS[C@@H]1C(=O)CC(=O)c1ccccc1

| conformer | shape | ΔE (kJ/mol) |
| --- | --- | --- |
| 1 | C1-S2-C3-N4 65°; S6-C7-C8-O9 -101°; C7-C8-C10-C11 80°; C8-C10-C11-O12 -90°; C10-C11-C13-C14 169° | 0.00 |
| 2 | C1-S2-C3-N4 66°; S6-C7-C8-O9 -103°; C7-C8-C10-C11 -172°; C8-C10-C11-O12 -107°; C10-C11-C13-C14 1° | 0.30 |
| 3 | C1-S2-C3-N4 72°; S6-C7-C8-O9 -100°; C7-C8-C10-C11 -172°; C8-C10-C11-O12 -108°; C10-C11-C13-C14 178° | 8.61 |
| 4 | C1-S2-C3-N4 -180°; S6-C7-C8-O9 -176°; C7-C8-C10-C11 -70°; C8-C10-C11-O12 -27°; C10-C11-C13-C14 -179°; hydrogen bond N4-H···O12 2.09 Å | 9.13 |
| 5 | C1-S2-C3-N4 69°; S6-C7-C8-O9 -105°; C7-C8-C10-C11 73°; C8-C10-C11-O12 -4°; C10-C11-C13-C14 3° | 10.25 |